Calculated proton affinities (gas phase, 298.15 K, ±2 kJ/mol)

**COC(=O)c1[nH]ncc1C**

{"ion_formed": "COC(=O)c1[nH][nH+]cc1C", "atom": "N", "proton_affinity_kj_per_mol": 897.4}
{"ion_formed": "COC(=[OH+])c1[nH]ncc1C", "atom": "O", "proton_affinity_kj_per_mol": 831.7}
{"ion_formed": "C[OH+]C(=O)c1[nH]ncc1C", "atom": "O", "proton_affinity_kj_per_mol": 737.6}

**CC(C)C(N)(C#N)CC1CC1**

{"ion_formed": "CC(C)C([NH3+])(C#N)CC1CC1", "atom": "N", "proton_affinity_kj_per_mol": 894.3}
{"ion_formed": "CC(C)C(N)(C#[NH+])CC1CC1", "atom": "N", "proton_affinity_kj_per_mol": 821.4}